Proton affinities of CC(=O)c1cccnc1C (computed, gas phase, 298.15 K, ±0.5 kcal/mol)

ion formed	atom	proton affinity (kcal/mol)
CC(=O)c1ccc[nH+]c1C	N	224.5
CC(=[OH+])c1cccnc1C	O	202.6